# Calculated bond dissociation enthalpies of CCOC(=O)OC (isolated molecules, 298.15 K, machine-learned potential, ±1.8 kJ/mol)

bond	radicals formed	bond dissociation enthalpy (kJ/mol)
C-C	methyl radical ([CH3]) + [CH2]OC(=O)OC	380
C-O	ethyl radical ([CH2]C) + COC([O])=O	377
C-O	CC[O] + CO[C]=O	430
C-O	CCO[C]=O + methoxy radical (C[O])	428
C-O	CCOC([O])=O + methyl radical ([CH3])	367
C-H	[CH2]COC(=O)OC + hydrogen atom ([H])	431
C-H	C[CH]OC(=O)OC + hydrogen atom ([H])	411
C-H	[CH2]OC(=O)OCC + hydrogen atom ([H])	417